Vibrations, computed (isolated molecules, harmonic)

COCc1ccc(-c2ccc(Cl)cc2)cc1, C14H13ClO:

Vibrational wavenumbers, cm⁻¹: 22, 41, 60, 69, 100, 152, 153, 222, 225, 265, 287, 366, 373, 412, 417, 419, 444, 507, 524, 558, 638, 646, 655, 725, 740, 765, 821, 837, 842, 858, 867, 954, 966, 973, 984, 993, 1023, 1029, 1038, 1047, 1122, 1123, 1129, 1149, 1185, 1196, 1202, 1220, 1242, 1284, 1300, 1317, 1317, 1332, 1343, 1396, 1421, 1450, 1478, 1497, 1500, 1518, 1524, 1559, 1604, 1626, 1646, 1663, 2995, 3001, 3062, 3086, 3143, 3169, 3179, 3187, 3189, 3191, 3196, 3212, 3214
Zero-point energy: 611 kJ/mol
Entropy at 298.15 K (vibrations below 60 cm^-1 counted as 60): 504.1 J/(mol K)
Rotational constants (GHz): 2.005, 0.158, 0.151

CC(=O)OC[C@H](C=O)N(C)C, C7H13NO3:

Vibrational wavenumbers, cm⁻¹: 39, 52, 68, 77, 90, 124, 198, 206, 251, 259, 270, 326, 331, 381, 442, 475, 525, 610, 631, 702, 773, 848, 902, 968, 1004, 1063, 1072, 1082, 1089, 1112, 1124, 1142, 1190, 1228, 1272, 1306, 1315, 1339, 1377, 1399, 1410, 1425, 1447, 1475, 1480, 1487, 1488, 1490, 1501, 1520, 1533, 1775, 1797, 2954, 2971, 2983, 3051, 3064, 3072, 3073, 3098, 3116, 3120, 3139, 3157, 3182
Zero-point energy: 529 kJ/mol
Entropy at 298.15 K (vibrations below 60 cm^-1 counted as 60): 472.6 J/(mol K)
Rotational constants (GHz): 1.572, 0.788, 0.626

S[C@H]1CCC[C@H]2CCCC[C@@H]2CC1, C12H22S:

Vibrational wavenumbers, cm⁻¹: 82, 93, 129, 139, 185, 189, 221, 250, 292, 320, 334, 351, 367, 390, 411, 443, 502, 531, 566, 600, 701, 735, 784, 803, 828, 855, 873, 888, 904, 914, 924, 959, 968, 985, 1020, 1030, 1066, 1068, 1079, 1105, 1121, 1134, 1137, 1150, 1157, 1191, 1213, 1225, 1255, 1258, 1274, 1281, 1300, 1308, 1321, 1334, 1338, 1355, 1369, 1373, 1380, 1383, 1390, 1390, 1399, 1404, 1409, 1419, 1481, 1486, 1489, 1492, 1494, 1497, 1498, 1507, 1534, 2701, 2983, 2999, 3004, 3008, 3011, 3016, 3018, 3020, 3036, 3044, 3045, 3047, 3060, 3061, 3063, 3067, 3072, 3077, 3080, 3097, 3117
Zero-point energy: 845 kJ/mol
Entropy at 298.15 K (vibrations below 60 cm^-1 counted as 60): 459.6 J/(mol K)
Rotational constants (GHz): 1.389, 0.422, 0.360

S[C@H]1CCC[C@@H]2CCCC[C@H]2CC1, C12H22S:

Vibrational wavenumbers, cm⁻¹: 65, 81, 130, 149, 180, 201, 252, 259, 280, 286, 331, 339, 365, 385, 434, 444, 461, 494, 522, 554, 712, 762, 792, 802, 846, 856, 865, 882, 892, 937, 946, 965, 969, 998, 1023, 1059, 1065, 1074, 1079, 1104, 1118, 1124, 1149, 1160, 1169, 1177, 1221, 1244, 1254, 1260, 1270, 1284, 1297, 1308, 1318, 1332, 1346, 1356, 1366, 1374, 1378, 1384, 1389, 1392, 1393, 1397, 1404, 1409, 1480, 1484, 1487, 1492, 1493, 1496, 1500, 1507, 1532, 2690, 2970, 2984, 3003, 3004, 3014, 3017, 3019, 3020, 3021, 3038, 3043, 3055, 3059, 3059, 3065, 3066, 3073, 3076, 3078, 3089, 3111
Zero-point energy: 844 kJ/mol
Entropy at 298.15 K (vibrations below 60 cm^-1 counted as 60): 463.7 J/(mol K)
Rotational constants (GHz): 1.260, 0.393, 0.347

N#C[C@H]1CN(C(=O)O)CCO1, C6H8N2O3:

Vibrational wavenumbers, cm⁻¹: 16, 89, 119, 156, 217, 277, 307, 358, 379, 422, 519, 532, 568, 581, 611, 726, 767, 775, 843, 880, 949, 1014, 1021, 1063, 1109, 1137, 1160, 1211, 1255, 1280, 1315, 1337, 1349, 1365, 1382, 1413, 1424, 1488, 1495, 1508, 1517, 1797, 2289, 3026, 3033, 3039, 3101, 3137, 3147, 3167, 3814
Zero-point energy: 392 kJ/mol
Entropy at 298.15 K (vibrations below 60 cm^-1 counted as 60): 407.4 J/(mol K)
Rotational constants (GHz): 1.694, 0.941, 0.769

CS[C@H]1O[C@@H]1P(C)C, C5H11OPS:

Vibrational wavenumbers, cm⁻¹: 50, 68, 116, 127, 162, 194, 204, 215, 238, 268, 347, 382, 470, 682, 714, 730, 738, 779, 827, 838, 885, 909, 926, 974, 979, 996, 1096, 1126, 1258, 1287, 1313, 1328, 1356, 1399, 1467, 1472, 1477, 1479, 1487, 1492, 3033, 3036, 3050, 3109, 3125, 3125, 3127, 3129, 3133, 3141, 3154
Zero-point energy: 401 kJ/mol
Entropy at 298.15 K (vibrations below 60 cm^-1 counted as 60): 433.0 J/(mol K)
Rotational constants (GHz): 3.541, 0.665, 0.643